# Conformers, calculated (isolated molecules, atoms numbered as in the SMILES, hydrogens last, machine-learned potential, ±0.004 eV)

## N#C[C@@H]1CC[C@H](S(N)(=O)=O)N1

conformer: shape | relative energy (eV)
- 1: C5-C6-S7-N8 -151°; C6-S7-N8-H18 -125° | 0.000
- 2: C5-C6-S7-N8 -58°; C6-S7-N8-H18 -95° | 0.024
- 3: C5-C6-S7-N8 75°; C6-S7-N8-H18 111° | 0.062

## N#C[C@@H]1CC[C@@H](S)CS1

- 1: C5-C6-S7-H16 80°; C2 on C3 axial; S7 on C6 axial | 0.000
- 2: C5-C6-S7-H16 -82°; C2 on C3 axial; S7 on C6 axial | 0.047
- 3: C5-C6-S7-H16 59°; C2 on C3 equatorial; S7 on C6 equatorial | 0.057
- 4: C5-C6-S7-H16 -57°; C2 on C3 equatorial; S7 on C6 equatorial | 0.087
- 5: C5-C6-S7-H16 -176°; C2 on C3 axial; S7 on C6 axial | 0.089

## N#C[C@@H]1CC[C@@H]1C(=O)O[C@@H]1CCC[C@@H]2CNCC[C@@H]21

- 1: C5-C6-C7-O8 -8°; C6-C7-O9-C10 170°; C7-O9-C10-C11 -151°; O9 on C10 equatorial; C15 on C14 equatorial; C18 on C19 axial; C13 on C14 axial; C10 on C19 equatorial | 0.000
- 2: C5-C6-C7-O8 157°; C6-C7-O9-C10 -176°; C7-O9-C10-C11 -147°; O9 on C10 equatorial; C15 on C14 equatorial; C18 on C19 axial; C13 on C14 axial; C10 on C19 equatorial | 0.019
- 3: C5-C6-C7-O8 113°; C6-C7-O9-C10 171°; C7-O9-C10-C11 -155°; O9 on C10 equatorial; C15 on C14 equatorial; C18 on C19 axial; C13 on C14 axial; C10 on C19 equatorial | 0.061
- 4: C5-C6-C7-O8 160°; C6-C7-O9-C10 -171°; C7-O9-C10-C11 -90°; O9 on C10 equatorial; C15 on C14 equatorial; C18 on C19 axial; C13 on C14 axial; C10 on C19 equatorial | 0.087

## N#C[C@@H]1CC[C@@]2(/C=N/O)[C@H](COc3ccccc3)CCS[C@@H]12

- 1: C5-C6-C7-N8 18°; C7-N8-O9-H29 178°; C6-C10-C11-O12 164°; C10-C11-O12-C13 178°; C11-O12-C13-C14 180°; C5 on C6 equatorial; C7 on C6 axial; C11 on C10 equatorial; C3 on C22 axial | 0.000
- 2: C5-C6-C7-N8 20°; C7-N8-O9-H29 179°; C6-C10-C11-O12 169°; C10-C11-O12-C13 -74°; C11-O12-C13-C14 170°; C5 on C6 equatorial; C7 on C6 axial; C11 on C10 equatorial; C3 on C22 axial | 0.016
- 3: C5-C6-C7-N8 15°; C7-N8-O9-H29 178°; C6-C10-C11-O12 163°; C10-C11-O12-C13 176°; C11-O12-C13-C14 -178°; C5 on C6 equatorial; C7 on C6 axial; C11 on C10 equatorial; C3 on C22 axial | 0.031
- 4: C5-C6-C7-N8 9°; C7-N8-O9-H29 -178°; C6-C10-C11-O12 -75°; C10-C11-O12-C13 169°; C11-O12-C13-C14 12°; C5 on C6 equatorial; C7 on C6 axial; C11 on C10 equatorial; C3 on C22 axial | 0.035
- 5: C5-C6-C7-N8 22°; C7-N8-O9-H29 176°; C6-C10-C11-O12 -56°; C10-C11-O12-C13 -180°; C11-O12-C13-C14 180°; C5 on C6 axial; C7 on C6 equatorial; C11 on C10 axial; C3 on C22 equatorial | 0.058